Conformers, computed (isolated molecules, atoms numbered as in the SMILES, hydrogens last, from a machine-learned potential, ±0.1 kcal/mol)

**CO[C@H]1CCO[C@H]2SCCC[C@]21C(=O)c1nnccc1S(N)(=O)=O**

conformer	shape	ΔE (kcal/mol)
1	C1-O2-C3-C4 82°; C11-C12-C13-O14 -171°; C12-C13-C15-N16 59°; C19-C20-S21-N22 151°; C20-S21-N22-H42 75°; O2 on C3 equatorial; S8 on C7 equatorial; C11 on C12 axial; C13 on C12 equatorial; O6 on C7 axial; C13 on C12 axial; C3 on C12 equatorial	0.00
2	C1-O2-C3-C4 132°; C11-C12-C13-O14 29°; C12-C13-C15-N16 -40°; C19-C20-S21-N22 23°; C20-S21-N22-H42 -124°; O2 on C3 equatorial; S8 on C7 equatorial; C11 on C12 axial; C13 on C12 equatorial; O6 on C7 axial; C13 on C12 axial; C3 on C12 equatorial	1.57
3	C1-O2-C3-C4 71°; C11-C12-C13-O14 -147°; C12-C13-C15-N16 -46°; C19-C20-S21-N22 141°; C20-S21-N22-H42 99°; O2 on C3 equatorial; S8 on C7 equatorial; C11 on C12 axial; C13 on C12 equatorial; O6 on C7 axial; C13 on C12 axial; C3 on C12 equatorial	2.30
4	C1-O2-C3-C4 68°; C11-C12-C13-O14 -143°; C12-C13-C15-N16 -55°; C19-C20-S21-N22 23°; C20-S21-N22-H42 -125°; O2 on C3 equatorial; S8 on C7 equatorial; C11 on C12 axial; C13 on C12 equatorial; O6 on C7 axial; C13 on C12 axial; C3 on C12 equatorial	3.16
5	C1-O2-C3-C4 81°; C11-C12-C13-O14 -91°; C12-C13-C15-N16 -41°; C19-C20-S21-N22 -107°; C20-S21-N22-H42 143°; O2 on C3 axial; S8 on C7 axial; C11 on C12 equatorial; C13 on C12 axial; O6 on C7 equatorial; C13 on C12 equatorial; C3 on C12 axial; hydrogen bond N22-H···O14 2.13 Å	3.83

**CO[C@H]1CCO[C@H]2SCCC[C@@]21C(=O)c1nnccc1S(N)(=O)=O**

conformer	shape	ΔE (kcal/mol)
1	C1-O2-C3-C4 147°; C11-C12-C13-O14 169°; C12-C13-C15-N16 -56°; C19-C20-S21-N22 -150°; C20-S21-N22-H42 -74°; O2 on C3 equatorial; S8 on C7 equatorial; C11 on C12 equatorial; C13 on C12 axial; O6 on C7 equatorial; C13 on C12 axial; C3 on C12 equatorial	0.00
2	C1-O2-C3-C4 89°; C11-C12-C13-O14 136°; C12-C13-C15-N16 -36°; C19-C20-S21-N22 -114°; C20-S21-N22-H42 76°; hydrogen bond N22-H···O14 1.96 Å	1.55
3	C1-O2-C3-C4 66°; C11-C12-C13-O14 -18°; C12-C13-C15-N16 51°; C19-C20-S21-N22 -156°; C20-S21-N22-H42 -72°; O2 on C3 equatorial; S8 on C7 equatorial; C11 on C12 equatorial; C13 on C12 axial; O6 on C7 equatorial; C13 on C12 axial; C3 on C12 equatorial; hydrogen bond N22-H···O14 2.10 Å	2.48
4	C1-O2-C3-C4 -38°; C11-C12-C13-O14 163°; C12-C13-C15-N16 -39°; C19-C20-S21-N22 -109°; C20-S21-N22-H42 -84°; O2 on C3 equatorial; S8 on C7 equatorial; C11 on C12 equatorial; C13 on C12 axial; O6 on C7 equatorial; C13 on C12 axial; C3 on C12 equatorial; hydrogen bond N22-H···O14 2.11 Å	3.88
5	C1-O2-C3-C4 64°; C11-C12-C13-O14 -16°; C12-C13-C15-N16 39°; C19-C20-S21-N22 109°; C20-S21-N22-H42 85°; hydrogen bond N22-H···O14 2.11 Å	4.59

**CO[C@H]1CCO[C@@H]2SCCC[C@@]12C(=O)c1nnccc1S(N)(=O)=O**

conformer	shape	ΔE (kcal/mol)
1	C1-O2-C3-C4 84°; C11-C12-C13-O14 95°; C12-C13-C15-N16 58°; C19-C20-S21-N22 109°; C20-S21-N22-H42 -72°; hydrogen bond N22-H···O14 2.07 Å	0.00
2	C1-O2-C3-C4 81°; C11-C12-C13-O14 29°; C12-C13-C15-N16 -47°; C19-C20-S21-N22 -106°; C20-S21-N22-H42 143°; hydrogen bond N22-H···O14 2.14 Å	2.43
3	C1-O2-C3-C4 83°; C11-C12-C13-O14 -91°; C12-C13-C15-N16 -40°; C19-C20-S21-N22 -108°; C20-S21-N22-H42 -83°; hydrogen bond N22-H···O14 2.11 Å	3.73
4	C1-O2-C3-C4 80°; C11-C12-C13-O14 -135°; C12-C13-C15-N16 -55°; C19-C20-S21-N22 -108°; C20-S21-N22-H42 -80°; hydrogen bond N22-H···O14 2.08 Å	4.82
5	C1-O2-C3-C4 151°; C11-C12-C13-O14 29°; C12-C13-C15-N16 -49°; C19-C20-S21-N22 26°; C20-S21-N22-H42 -125°	6.62

**CO[C@H]1CCO[C@H]2SCCC[C@H]2C1**

conformer	shape	ΔE (kcal/mol)
1	C1-O2-C3-C4 158°; O6 on C7 axial; C13 on C12 equatorial	0.00
2	C1-O2-C3-C4 79°; O6 on C7 axial; C13 on C12 equatorial	0.16
3	C1-O2-C3-C4 80°; O6 on C7 equatorial; C13 on C12 axial	1.68
4	C1-O2-C3-C4 172°; O6 on C7 equatorial; C13 on C12 axial	1.76
5	C1-O2-C3-C4 -65°; O6 on C7 axial; C13 on C12 equatorial	1.86